Tautomers, calculated (isolated molecules, 298.15 K, from a machine-learned potential, ±1.7 kJ/mol)

| tautomer A | tautomer B | ΔH (A to B) (kJ/mol) | ΔG (A to B) (kJ/mol) |
| --- | --- | --- | --- |
| C=C(O)NC(O)CC=O | CC(=O)NC(O)CC=O | -108.2 | -113.0 |
| CC(=O)NC(O)C=CO | CC(=O)NC(O)CC=O | -24.0 | -26.1 |
| CC(O)=NC(O)C=CO | CC(=O)NC(O)CC=O | -68.2 | -73.2 |
| C=C(O)NC(O)C=CO | CC(=O)NC(O)CC=O | -137.4 | -139.9 |
| C=C(O)NC(O)Cc1ccc(F)cc1 | CC(=O)NC(O)Cc1ccc(F)cc1 | -111.5 | -113.5 |
| CC(O)=NC(O)Cc1ccc(F)cc1 | CC(=O)NC(O)Cc1ccc(F)cc1 | -51.8 | -55.0 |
| CC(O)=NCC(O)CCl | CC(=O)NCC(O)CCl | -57.5 | -59.6 |
| C=C(O)NCC(O)CCl | CC(=O)NCC(O)CCl | -115.3 | -116.2 |
| CC(O)=NCC(O)[Si](C)(C)C | CC(=O)NCC(O)[Si](C)(C)C | -53.9 | -58.1 |
| C=C(O)NCC(O)[Si](C)(C)C | CC(=O)NCC(O)[Si](C)(C)C | -105.9 | -107.8 |
| CC(O)=NCCO | CC(=O)NCCO | -53.9 | -53.2 |
| C=C(O)NCCO | CC(=O)NCCO | -107.4 | -109.1 |
| C=C(O)OC(C)O | CC(=O)OC(C)O | -115.4 | -117.6 |
| CC(=O)OC(O)CC=C(O)O | CC(=O)OC(O)CCC(=O)O | -97.3 | -99.9 |
| C=C(O)OC(O)CCC(=O)O | CC(=O)OC(O)CCC(=O)O | -121.5 | -124.4 |
| C=C(O)OC(O)CC=C(O)O | CC(=O)OC(O)CCC(=O)O | -215.9 | -219.9 |
| C=C(O)OC(O)Cc1ccc(C)cc1 | CC(=O)OC(O)Cc1ccc(C)cc1 | -113.6 | -117.1 |